# Geometry, computed (isolated molecules, Å, at the energy minimum)

## COC(=O)c1c[nH]c(N(C)C)n1, C7H11N3O2

23
COC(=O)c1c[nH]c(N(C)C)n1 C7H11N3O2
C -0.404 -1.795 -3.960
O -0.308 -1.313 -2.618
C -0.590 -0.012 -2.484
O -0.905 0.706 -3.407
C -0.474 0.453 -1.098
C -0.702 1.738 -0.699
N -0.461 1.741 0.654
C -0.111 0.463 1.006
N 0.125 0.096 2.316
C 0.623 -1.263 2.457
C 0.844 1.061 3.128
N -0.096 -0.339 -0.028
H 0.276 -1.250 -4.609
H -1.419 -1.679 -4.333
H -0.131 -2.843 -3.910
H -0.990 2.614 -1.249
H -0.584 2.521 1.271
H 0.609 -1.522 3.513
H 1.642 -1.369 2.071
H -0.019 -1.941 1.905
H 1.873 1.215 2.783
H 0.870 0.698 4.153
H 0.332 2.021 3.139

Rotational constants (GHz): 2.227, 0.500, 0.415

## COC(=O)c1c[nH]c(N)n1, C5H7N3O2

17
COC(=O)c1c[nH]c(N)n1 C5H7N3O2
C 3.222 -1.201 -0.180
O 2.031 -0.413 -0.114
C 0.905 -1.132 -0.063
O 0.877 -2.341 -0.064
C -0.300 -0.296 -0.011
C -1.573 -0.789 0.013
N -2.384 0.320 0.058
C -1.567 1.414 0.064
N -2.084 2.702 0.030
N -0.304 1.088 0.029
H 3.215 -1.825 -1.070
H 3.306 -1.838 0.698
H 4.038 -0.489 -0.216
H -1.947 -1.795 0.006
H -3.384 0.332 -0.009
H -1.327 3.369 0.045
H -2.726 2.894 0.785

Rotational constants (GHz): 3.528, 0.785, 0.646

## COC(=O)c1c[nH]c(OC(C)=O)n1, C7H8N2O4

21
COC(=O)c1c[nH]c(OC(C)=O)n1 C7H8N2O4
C -3.866 -1.658 -1.697
O -2.665 -1.016 -1.260
C -1.989 -1.698 -0.332
O -2.340 -2.765 0.115
C -0.762 -1.012 0.096
C 0.111 -1.503 1.026
N 1.103 -0.563 1.125
C 0.768 0.428 0.257
O 1.492 1.563 0.045
C 2.640 1.817 0.726
C 3.201 3.134 0.299
O 3.116 1.079 1.548
N -0.337 0.212 -0.385
H -3.641 -2.633 -2.121
H -4.288 -1.000 -2.447
H -4.553 -1.784 -0.864
H 0.104 -2.410 1.601
H 1.924 -0.552 1.705
H 2.473 3.918 0.494
H 4.119 3.325 0.842
H 3.389 3.118 -0.773

Rotational constants (GHz): 2.632, 0.352, 0.312

## COC(=O)c1c[nH]c(SC)n1, C6H8N2O2S

19
COC(=O)c1c[nH]c(SC)n1 C6H8N2O2S
C 2.532 -1.449 -2.070
O 1.549 -0.776 -1.279
C 0.818 -1.589 -0.511
O 0.960 -2.790 -0.473
C -0.182 -0.871 0.289
C -1.051 -1.474 1.154
N -1.797 -0.453 1.681
C -1.349 0.709 1.117
S -2.057 2.245 1.541
C -1.053 3.290 0.476
N -0.374 0.498 0.271
H 3.236 -1.976 -1.431
H 2.057 -2.163 -2.737
H 3.032 -0.671 -2.633
H -1.188 -2.505 1.421
H -2.536 -0.538 2.355
H -1.207 3.022 -0.564
H -0.004 3.183 0.732
H -1.387 4.308 0.661

Rotational constants (GHz): 2.088, 0.519, 0.418

## COC(=O)c1c[nH]c([N+](=O)[O-])n1, C5H5N3O4

17
COC(=O)c1c[nH]c([N+](=O)[O-])n1 C5H5N3O4
C 2.668 1.259 -1.865
O 1.621 0.478 -1.276
C 0.946 1.104 -0.318
O 1.165 2.231 0.059
C -0.125 0.271 0.259
C -0.958 0.678 1.277
N -1.787 -0.376 1.506
C -1.416 -1.341 0.630
N -2.118 -2.601 0.626
O -1.774 -3.450 -0.167
O -3.027 -2.698 1.451
N -0.425 -1.007 -0.140
H 2.258 2.162 -2.310
H 3.111 0.622 -2.621
H 3.402 1.533 -1.111
H -1.009 1.600 1.826
H -2.533 -0.466 2.175

Rotational constants (GHz): 2.508, 0.495, 0.414

## COC(=O)c1nc(Br)c[nH]1, C5H5BrN2O2

15
COC(=O)c1nc(Br)c[nH]1 C5H5BrN2O2
C -0.592 -2.773 1.201
O 0.093 -1.717 0.513
C -0.572 -0.572 0.474
O -1.665 -0.380 0.957
C 0.154 0.493 -0.235
N 1.341 0.452 -0.810
C 1.515 1.702 -1.307
Br 3.055 2.191 -2.235
C 0.437 2.512 -1.041
N -0.426 1.714 -0.350
H 0.070 -3.628 1.142
H -1.541 -2.983 0.716
H -0.771 -2.492 2.235
H 0.234 3.539 -1.280
H -1.332 1.943 0.022

Rotational constants (GHz): 2.839, 0.390, 0.343